**Computed geometry and vibrations (gas phase, Å, at the energy minimum)**

CC(C)C[C@H](O)[C@H](O)C(F)(F)F, C7H13F3O2:

Vibrational wavenumbers, cm⁻¹: 31, 49, 94, 107, 138, 185, 233, 243, 250, 263, 309, 322, 363, 382, 403, 425, 452, 504, 538, 546, 595, 648, 772, 820, 842, 858, 932, 946, 978, 983, 1041, 1109, 1130, 1141, 1166, 1183, 1204, 1212, 1242, 1279, 1289, 1314, 1338, 1357, 1389, 1406, 1411, 1426, 1433, 1441, 1444, 1482, 1495, 1503, 1512, 1521, 3022, 3027, 3029, 3043, 3069, 3078, 3092, 3100, 3105, 3113, 3118, 3753, 3812
Zero-point energy: 538.6 kJ/mol
Entropy at 298.15 K (vibrations below 60 cm^-1 counted as 60): 471.2 J/(mol K)
Rotational constants (GHz): 1.568, 0.527, 0.462

25
C7H13F3O2
C 0.7583 2.4891 1.2865
C 0.9426 1.4352 0.2012
C 2.3854 0.9453 0.1801
C -0.0543 0.2976 0.4257
C -0.0279 -0.7701 -0.6530
O -0.3603 -0.2510 -1.9378
C -0.8723 -2.0231 -0.3775
O -0.8531 -2.8564 -1.5029
C -2.3194 -1.7393 0.0174
F -2.9113 -0.8667 -0.8219
F -2.3937 -1.2123 1.2464
F -3.0526 -2.8451 0.0157
H 0.9814 2.0691 2.2691
H -0.2652 2.8642 1.3076
H 1.4259 3.3350 1.1262
H 0.7216 1.8914 -0.7667
H 2.5832 0.2777 -0.6572
H 2.6247 0.4149 1.1045
H 3.0710 1.7877 0.0939
H 0.1483 -0.1727 1.3929
H -1.0612 0.7173 0.4935
H 0.9872 -1.1477 -0.7720
H -1.2072 0.1991 -1.8672
H -0.4419 -2.5720 0.4616
H -0.8093 -2.2674 -2.2663

CC(=O)OCC[C@H]1c2nncnc2[C@H](CN)C[C@@H]1NO, C12H19N5O3:

Vibrational wavenumbers, cm⁻¹: 20, 33, 41, 57, 64, 83, 92, 97, 126, 163, 173, 183, 212, 223, 268, 272, 292, 323, 330, 358, 377, 393, 411, 444, 474, 503, 523, 580, 605, 617, 638, 645, 668, 696, 762, 786, 835, 849, 876, 892, 909, 920, 954, 970, 993, 1003, 1014, 1043, 1062, 1072, 1074, 1083, 1084, 1096, 1103, 1114, 1141, 1170, 1188, 1193, 1210, 1221, 1265, 1281, 1287, 1295, 1300, 1309, 1324, 1341, 1349, 1362, 1372, 1380, 1384, 1400, 1408, 1423, 1431, 1441, 1452, 1480, 1488, 1502, 1505, 1514, 1524, 1528, 1564, 1577, 1661, 1775, 2980, 2994, 2996, 3027, 3035, 3068, 3071, 3081, 3085, 3101, 3125, 3145, 3148, 3185, 3205, 3491, 3502, 3590, 3693
Zero-point energy: 855.6 kJ/mol
Entropy at 298.15 K (vibrations below 60 cm^-1 counted as 60): 604.3 J/(mol K)
Rotational constants (GHz): 0.582, 0.192, 0.150

39
C12H19N5O3
C -1.3059 -5.0979 -2.7351
C -0.5468 -3.8766 -2.3149
O 0.5425 -3.8972 -1.7876
O -1.2289 -2.7620 -2.5868
C -0.6154 -1.5189 -2.1938
C -1.0174 -1.1331 -0.7836
C -0.2874 0.1554 -0.3696
C -1.1948 1.1712 0.2893
N -2.4557 1.2227 -0.1264
N -3.2950 2.1045 0.4141
C -2.8251 2.8841 1.3774
N -1.5734 2.9154 1.8417
C -0.7280 2.0651 1.2761
C 0.7064 2.0817 1.7391
C 1.2284 3.5127 1.8724
N 2.5702 3.4915 2.4528
C 1.5996 1.2348 0.8389
C 0.9418 -0.0938 0.5085
N 1.8954 -0.9659 -0.1800
O 1.6699 -2.3151 0.2491
H -1.6948 -4.9724 -3.7418
H -2.1537 -5.2305 -2.0651
H -0.6574 -5.9641 -2.6770
H -0.9920 -0.7880 -2.9060
H 0.4646 -1.5989 -2.2941
H -2.0937 -0.9802 -0.7573
H -0.7617 -1.9367 -0.0939
H 0.0921 0.6373 -1.2806
H -3.5367 3.5670 1.8192
H 0.7058 1.6376 2.7425
H 0.5075 4.1025 2.4399
H 1.2998 3.9506 0.8745
H 2.5156 3.2640 3.4378
H 2.9897 4.4089 2.3951
H 1.8076 1.7794 -0.0877
H 2.5555 1.0839 1.3385
H 0.6272 -0.5848 1.4384
H 2.8153 -0.7638 0.1948
H 1.4289 -2.7904 -0.5586